# Isomers (computed, isolated molecules, 298.15 K)

## C7H9N3 (±1.9 kJ/mol)

isomer: enthalpy above the lowest of these (kJ/mol)
- C#Cc1cc(N(C)C)[nH]n1: 261.2
- c1ncc2c(n1)CCCN2: 1.7
- CN(C)c1ccc(C#N)[nH]1: 80.6
- c1ncc2c(n1)CNCC2: 22.7
- c1ncc2c(n1)CCNC2: 22.2
- CC(C)c1nc(C#N)c[nH]1: 0.0
- Nc1nccc(C2CC2)n1: 26.2
- N[N@]1C[C@H]1c1ccncc1: 209.1
- Nc1cnc(C2CC2)cn1: 72.8
- c1cnc2c(c1)NCNC2: 28.6
- CC/C=C/c1cnnnc1: 235.5
- C/N=N/Cc1ccncc1: 151.8

## C9H15OP (±0.9 kJ/mol)

- CP(C)[C@H]1CCC=C[C@@H]1C=O: 0.0
- CP(C)[C@H]1CCC=C[C@H]1C=O: 1.0